# Calculated deprotonation enthalpies (isolated molecules, 298.15 K, ±0.5 kcal/mol)

## O=C(O)[SiH2]Cc1cccs1

ion formed	atom	deprotonation enthalpy (kcal/mol)
O=C([O-])[SiH2]Cc1cccs1	O	334.4

## O=CC[SiH2]O

ion formed	atom	deprotonation enthalpy (kcal/mol)
O=C[CH-][SiH2]O	C	344.3
O=CC[SiH2][O-]	O	347.9